## Conformers (calculated, isolated molecules, atoms numbered as in the SMILES, hydrogens last, from a machine-learned potential, ±0.1 kcal/mol)

### NC(=O)[C@@H]1CC[C@H](S)OC1

{"conformer": "1", "shape": "H11-N1-C2-O3 6°; N1-C2-C4-C5 103°; C6-C7-S8-H19 173°; C2 on C4 axial; S8 on C7 equatorial; hydrogen bond N1-H···O9 2.06 Å", "relative_energy_kcal_per_mol": 0.00}
{"conformer": "2", "shape": "H11-N1-C2-O3 5°; N1-C2-C4-C5 106°; C6-C7-S8-H19 -45°; C2 on C4 axial; S8 on C7 equatorial; hydrogen bond N1-H···O9 2.08 Å", "relative_energy_kcal_per_mol": 0.39}
{"conformer": "3", "shape": "H11-N1-C2-O3 -3°; N1-C2-C4-C5 -132°; C6-C7-S8-H19 172°; C2 on C4 equatorial; S8 on C7 axial", "relative_energy_kcal_per_mol": 1.15}
{"conformer": "4", "shape": "H11-N1-C2-O3 6°; N1-C2-C4-C5 104°; C6-C7-S8-H19 45°; C2 on C4 axial; S8 on C7 equatorial; hydrogen bond N1-H···O9 2.08 Å", "relative_energy_kcal_per_mol": 1.97}
{"conformer": "5", "shape": "H11-N1-C2-O3 173°; N1-C2-C4-C5 62°; C6-C7-S8-H19 175°; C2 on C4 equatorial; S8 on C7 axial", "relative_energy_kcal_per_mol": 2.03}

### CC(C)(O[C@@H]1CC[C@@H](C(=O)Br)C1)S(N)(=O)=O

{"conformer": "1", "shape": "C1-C2-O4-C5 -162°; C2-O4-C5-C6 -144°; C7-C8-C9-O10 104°; C1-C2-S13-N14 -57°; C2-S13-N14-H31 122°", "relative_energy_kcal_per_mol": 0.00}
{"conformer": "2", "shape": "C1-C2-O4-C5 -162°; C2-O4-C5-C6 -144°; C7-C8-C9-O10 108°; C1-C2-S13-N14 -56°; C2-S13-N14-H31 124°", "relative_energy_kcal_per_mol": 0.14}
{"conformer": "3", "shape": "C1-C2-O4-C5 61°; C2-O4-C5-C6 -127°; C7-C8-C9-O10 108°; C1-C2-S13-N14 -48°; C2-S13-N14-H31 125°; hydrogen bond N14-H···O10 2.30 Å", "relative_energy_kcal_per_mol": 0.47}
{"conformer": "4", "shape": "C1-C2-O4-C5 54°; C2-O4-C5-C6 -132°; C7-C8-C9-O10 10°; C1-C2-S13-N14 61°; C2-S13-N14-H31 -119°", "relative_energy_kcal_per_mol": 0.61}
{"conformer": "5", "shape": "C1-C2-O4-C5 -53°; C2-O4-C5-C6 -119°; C7-C8-C9-O10 108°; C1-C2-S13-N14 -62°; C2-S13-N14-H31 120°", "relative_energy_kcal_per_mol": 0.71}

### CC(C)(O[C@@H]1CC[C@H](C(=O)Br)C1)S(N)(=O)=O

{"conformer": "1", "shape": "C1-C2-O4-C5 -37°; C2-O4-C5-C6 -153°; C7-C8-C9-O10 10°; C1-C2-S13-N14 179°; C2-S13-N14-H31 73°", "relative_energy_kcal_per_mol": 0.00}
{"conformer": "2", "shape": "C1-C2-O4-C5 -162°; C2-O4-C5-C6 -149°; C7-C8-C9-O10 -8°; C1-C2-S13-N14 -57°; C2-S13-N14-H31 -105°", "relative_energy_kcal_per_mol": 1.92}
{"conformer": "3", "shape": "C1-C2-O4-C5 39°; C2-O4-C5-C6 -128°; C7-C8-C9-O10 112°; C1-C2-S13-N14 175°; C2-S13-N14-H31 90°", "relative_energy_kcal_per_mol": 1.99}
{"conformer": "4", "shape": "C1-C2-O4-C5 40°; C2-O4-C5-C6 -108°; C7-C8-C9-O10 125°; C1-C2-S13-N14 177°; C2-S13-N14-H31 -123°", "relative_energy_kcal_per_mol": 2.10}
{"conformer": "5", "shape": "C1-C2-O4-C5 177°; C2-O4-C5-C6 -122°; C7-C8-C9-O10 -9°; C1-C2-S13-N14 -58°; C2-S13-N14-H31 113°", "relative_energy_kcal_per_mol": 3.28}

### COC(=O)CN(C)c1nnc(CN)nc1B(O)O

{"conformer": "1", "shape": "C1-O2-C3-O4 2°; O2-C3-C5-N6 159°; C3-C5-N6-C7 71°; C5-N6-C8-N9 8°; N10-C11-C12-N13 10°", "relative_energy_kcal_per_mol": 0.00}
{"conformer": "2", "shape": "C1-O2-C3-O4 4°; O2-C3-C5-N6 21°; C3-C5-N6-C7 -155°; C5-N6-C8-N9 6°; N10-C11-C12-N13 116°; hydrogen bond O17-H···N14 2.14 Å", "relative_energy_kcal_per_mol": 2.28}
{"conformer": "3", "shape": "C1-O2-C3-O4 -2°; O2-C3-C5-N6 -17°; C3-C5-N6-C7 170°; C5-N6-C8-N9 -19°; N10-C11-C12-N13 116°", "relative_energy_kcal_per_mol": 2.48}
{"conformer": "4", "shape": "C1-O2-C3-O4 3°; O2-C3-C5-N6 16°; C3-C5-N6-C7 -170°; C5-N6-C8-N9 18°; N10-C11-C12-N13 27°", "relative_energy_kcal_per_mol": 3.38}
{"conformer": "5", "shape": "C1-O2-C3-O4 -178°; O2-C3-C5-N6 -176°; C3-C5-N6-C7 -171°; C5-N6-C8-N9 28°; N10-C11-C12-N13 29°", "relative_energy_kcal_per_mol": 7.87}

### C=C/C=C(/C(=O)C(=C)C)c1ccccc1

{"conformer": "1", "shape": "C1-C2-C3-C4 178°; C3-C4-C5-O6 -135°; C4-C5-C7-C8 24°; C3-C4-C10-C11 -58°", "relative_energy_kcal_per_mol": 0.00}
{"conformer": "2", "shape": "C1-C2-C3-C4 -176°; C3-C4-C5-O6 35°; C4-C5-C7-C8 23°; C3-C4-C10-C11 -130°", "relative_energy_kcal_per_mol": 0.16}
{"conformer": "3", "shape": "C1-C2-C3-C4 177°; C3-C4-C5-O6 -31°; C4-C5-C7-C8 154°; C3-C4-C10-C11 -51°", "relative_energy_kcal_per_mol": 1.44}
{"conformer": "4", "shape": "C1-C2-C3-C4 178°; C3-C4-C5-O6 -149°; C4-C5-C7-C8 -129°; C3-C4-C10-C11 122°", "relative_energy_kcal_per_mol": 2.26}

### C=C/C=C(\C(=O)C(=C)C)c1ccccc1

{"conformer": "1", "shape": "C1-C2-C3-C4 -179°; C3-C4-C5-O6 -67°; C4-C5-C7-C8 -10°; C3-C4-C10-C11 148°", "relative_energy_kcal_per_mol": 0.00}
{"conformer": "2", "shape": "C1-C2-C3-C4 179°; C3-C4-C5-O6 104°; C4-C5-C7-C8 -3°; C3-C4-C10-C11 -27°", "relative_energy_kcal_per_mol": 0.62}
{"conformer": "3", "shape": "C1-C2-C3-C4 179°; C3-C4-C5-O6 55°; C4-C5-C7-C8 -163°; C3-C4-C10-C11 -146°", "relative_energy_kcal_per_mol": 1.69}
{"conformer": "4", "shape": "C1-C2-C3-C4 -179°; C3-C4-C5-O6 -101°; C4-C5-C7-C8 -172°; C3-C4-C10-C11 147°", "relative_energy_kcal_per_mol": 2.18}
{"conformer": "5", "shape": "C1-C2-C3-C4 -38°; C3-C4-C5-O6 105°; C4-C5-C7-C8 -8°; C3-C4-C10-C11 38°", "relative_energy_kcal_per_mol": 2.93}